Conformers, computed (isolated molecules, atoms numbered as in the SMILES, hydrogens last, ±0.4 kJ/mol)

CN(C)c1cnnc([C@H](CO)C(=O)Oc2nnns2)c1:

conformer	shape	energy above the lowest (kJ/mol)
1	C1-N2-C4-C5 11°; N7-C8-C9-C10 80°; C8-C9-C10-O11 175°; C9-C10-O11-H31 74°; C8-C9-C12-O13 122°; hydrogen bond O11-H···O13 2.27 Å	0.0
2	C1-N2-C4-C5 -173°; N7-C8-C9-C10 76°; C8-C9-C10-O11 175°; C9-C10-O11-H31 74°; C8-C9-C12-O13 124°; hydrogen bond O11-H···O13 2.27 Å	0.5
3	C1-N2-C4-C5 170°; N7-C8-C9-C10 -15°; C8-C9-C10-O11 67°; C9-C10-O11-H31 -66°; C8-C9-C12-O13 29°; hydrogen bond O11-H···N7 2.02 Å	2.6
4	C1-N2-C4-C5 14°; N7-C8-C9-C10 -105°; C8-C9-C10-O11 -73°; C9-C10-O11-H31 -176°; C8-C9-C12-O13 3°	8.5
5	C1-N2-C4-C5 -14°; N7-C8-C9-C10 -118°; C8-C9-C10-O11 -72°; C9-C10-O11-H31 -171°; C8-C9-C12-O13 -166°	11.0

CN(C)c1cnnc(NC(=O)Nc2nnon2)n1:

conformer	shape	energy above the lowest (kJ/mol)
1	C1-N2-C4-C5 7°; N7-C8-N9-C10 0°; C8-N9-C10-O11 180°; N9-C10-N12-C13 179°; C10-N12-C13-N14 -178°; hydrogen bond N12-H···N7 1.84 Å	0.0
2	C1-N2-C4-C5 -3°; N7-C8-N9-C10 179°; C8-N9-C10-O11 -180°; N9-C10-N12-C13 180°; C10-N12-C13-N14 180°; hydrogen bond N12-H···N18 1.84 Å	3.7
3	C1-N2-C4-C5 174°; N7-C8-N9-C10 -1°; C8-N9-C10-O11 176°; N9-C10-N12-C13 179°; C10-N12-C13-N14 42°; hydrogen bond N12-H···N7 1.85 Å	4.8
4	C1-N2-C4-C5 -179°; N7-C8-N9-C10 -178°; C8-N9-C10-O11 174°; N9-C10-N12-C13 175°; C10-N12-C13-N14 25°; hydrogen bond N12-H···N18 1.83 Å	9.9
5	C1-N2-C4-C5 -7°; N7-C8-N9-C10 -177°; C8-N9-C10-O11 0°; N9-C10-N12-C13 0°; C10-N12-C13-N14 179°; hydrogen bond N9-H···N17 2.00 Å	21.9

CN(C)c1cnnc(NC(=O)c2nnc(Cl)[nH]2)n1:

conformer	shape	energy above the lowest (kJ/mol)
1	C1-N2-C4-C5 5°; N7-C8-N9-C10 176°; C8-N9-C10-O11 1°; N9-C10-C12-N13 0°	0.0
2	C1-N2-C4-C5 173°; N7-C8-N9-C10 1°; C8-N9-C10-O11 0°; N9-C10-C12-N13 0°	9.0
3	C1-N2-C4-C5 9°; N7-C8-N9-C10 -163°; C8-N9-C10-O11 -159°; N9-C10-C12-N13 24°	18.3

CN(C)c1cnnc([Si](C)(C)C)c1S(=O)(=O)Nc1ncon1:

conformer	shape	energy above the lowest (kJ/mol)
1	C1-N2-C4-C5 -24°; N7-C8-Si9-C10 94°; C8-C13-S14-O15 13°; C13-S14-N17-C18 -56°; S14-N17-C18-N19 -55°	0.0
2	C1-N2-C4-C5 -26°; N7-C8-Si9-C10 -135°; C8-C13-S14-O15 12°; C13-S14-N17-C18 -58°; S14-N17-C18-N19 129°	1.5
3	C1-N2-C4-C5 -27°; N7-C8-Si9-C10 -135°; C8-C13-S14-O15 13°; C13-S14-N17-C18 -58°; S14-N17-C18-N19 137°	1.6

CN(C)c1cnncc1CCn1nccc1/C(CN)=N\O:

conformer	shape	energy above the lowest (kJ/mol)
1	C1-N2-C4-C5 -137°; C8-C9-C10-C11 -83°; C9-C10-C11-N12 -64°; C10-C11-N12-N13 -73°; C15-C16-C17-C18 -132°	0.0
2	C1-N2-C4-C5 15°; C8-C9-C10-C11 -83°; C9-C10-C11-N12 -65°; C10-C11-N12-N13 -66°; C15-C16-C17-C18 63°	2.9
3	C1-N2-C4-C5 -137°; C8-C9-C10-C11 -81°; C9-C10-C11-N12 -68°; C10-C11-N12-N13 -58°; C15-C16-C17-C18 -78°	5.1
4	C1-N2-C4-C5 108°; C8-C9-C10-C11 81°; C9-C10-C11-N12 170°; C10-C11-N12-N13 69°; C15-C16-C17-C18 48°	6.1
5	C1-N2-C4-C5 25°; C8-C9-C10-C11 -100°; C9-C10-C11-N12 72°; C10-C11-N12-N13 57°; C15-C16-C17-C18 -51°	7.5

CN(C)c1cnncc1NC(=O)NC1CCCCCC1:

conformer	shape	energy above the lowest (kJ/mol)
1	C1-N2-C4-C5 -103°; C8-C9-N10-C11 -5°; C9-N10-C11-O12 12°; N10-C11-N13-C14 -172°; C11-N13-C14-C15 -165°	0.0
2	C1-N2-C4-C5 -104°; C8-C9-N10-C11 13°; C9-N10-C11-O12 8°; N10-C11-N13-C14 172°; C11-N13-C14-C15 160°	0.3
3	C1-N2-C4-C5 -23°; C8-C9-N10-C11 -14°; C9-N10-C11-O12 -7°; N10-C11-N13-C14 -174°; C11-N13-C14-C15 -157°	1.6
4	C1-N2-C4-C5 -25°; C8-C9-N10-C11 3°; C9-N10-C11-O12 -10°; N10-C11-N13-C14 -15°; C11-N13-C14-C15 -68°	3.3
5	C1-N2-C4-C5 28°; C8-C9-N10-C11 -6°; C9-N10-C11-O12 10°; N10-C11-N13-C14 -18°; C11-N13-C14-C15 -61°	4.7